Molecules relaxed and distorted, computed positions (nm). Atoms in the order of the SMILES, hydrogens last

# CC(C)/C(CCC#N)=N\O

41.5 kJ/mol higher:
| atom | x (nm) | y (nm) | z (nm) |
| --- | --- | --- | --- |
| C1 | 0.0705 | -0.1583 | -0.1503 |
| C2 | -0.0216 | -0.0334 | -0.1371 |
| C3 | -0.1706 | -0.0815 | -0.1215 |
| C4 | 0.0220 | 0.0485 | -0.0238 |
| C5 | -0.0301 | 0.0232 | 0.1162 |
| C6 | 0.0357 | 0.1033 | 0.2241 |
| C7 | -0.0186 | 0.0696 | 0.3549 |
| N8 | -0.0642 | 0.0428 | 0.4573 |
| N9 | 0.1153 | 0.1428 | -0.0265 |
| O10 | 0.1613 | 0.1541 | -0.1633 |
| H11 | 0.0663 | -0.2177 | -0.0654 |
| H12 | 0.0429 | -0.2154 | -0.2348 |
| H13 | 0.1733 | -0.1218 | -0.1665 |
| H14 | -0.0119 | 0.0277 | -0.2276 |
| H15 | -0.1980 | -0.1363 | -0.2115 |
| H16 | -0.1794 | -0.1454 | -0.0413 |
| H17 | -0.2321 | 0.0013 | -0.1094 |
| H18 | -0.1379 | 0.0432 | 0.1163 |
| H19 | -0.0162 | -0.0840 | 0.1302 |
| H20 | 0.1442 | 0.0878 | 0.2242 |
| H21 | 0.0173 | 0.2114 | 0.2056 |
| H22 | 0.2206 | 0.2274 | -0.1531 |

Relaxed:
| atom | x (nm) | y (nm) | z (nm) |
| --- | --- | --- | --- |
| C1 | 0.0725 | -0.1547 | -0.1526 |
| C2 | -0.0220 | -0.0351 | -0.1379 |
| C3 | -0.1667 | -0.0809 | -0.1236 |
| C4 | 0.0241 | 0.0496 | -0.0219 |
| C5 | -0.0299 | 0.0224 | 0.1155 |
| C6 | 0.0366 | 0.1057 | 0.2247 |
| C7 | -0.0187 | 0.0723 | 0.3559 |
| N8 | -0.0640 | 0.0438 | 0.4584 |
| N9 | 0.1122 | 0.1419 | -0.0305 |
| O10 | 0.1599 | 0.1573 | -0.1619 |
| H11 | 0.0692 | -0.2178 | -0.0636 |
| H12 | 0.0427 | -0.2158 | -0.2379 |
| H13 | 0.1749 | -0.1215 | -0.1679 |
| H14 | -0.0132 | 0.0262 | -0.2275 |
| H15 | -0.1964 | -0.1359 | -0.2129 |
| H16 | -0.1798 | -0.1475 | -0.0383 |
| H17 | -0.2348 | 0.0033 | -0.1120 |
| H18 | -0.1376 | 0.0404 | 0.1163 |
| H19 | -0.0172 | -0.0839 | 0.1375 |
| H20 | 0.1440 | 0.0884 | 0.2261 |
| H21 | 0.0222 | 0.2119 | 0.2061 |
| H22 | 0.2218 | 0.2299 | -0.1520 |

# NC=C=Cc1ccccc1

Relaxed:
| atom | x (nm) | y (nm) | z (nm) |
| --- | --- | --- | --- |
| N1 | 0.2314 | 0.3061 | 0.0716 |
| C2 | 0.1514 | 0.2653 | -0.0367 |
| C3 | 0.0397 | 0.1971 | -0.0280 |
| C4 | -0.0687 | 0.1230 | -0.0206 |
| C5 | -0.0703 | -0.0240 | -0.0131 |
| C6 | 0.0476 | -0.0991 | -0.0107 |
| C7 | 0.0427 | -0.2374 | -0.0034 |
| C8 | -0.0799 | -0.3034 | 0.0015 |
| C9 | -0.1977 | -0.2296 | -0.0009 |
| C10 | -0.1927 | -0.0909 | -0.0081 |
| H11 | 0.1832 | 0.3012 | 0.1600 |
| H12 | 0.2710 | 0.3979 | 0.0583 |
| H13 | 0.1920 | 0.2890 | -0.1342 |
| H14 | -0.1659 | 0.1716 | -0.0201 |
| H15 | 0.1428 | -0.0477 | -0.0144 |
| H16 | 0.1346 | -0.2943 | -0.0015 |
| H17 | -0.0835 | -0.4112 | 0.0072 |
| H18 | -0.2932 | -0.2800 | 0.0029 |
| H19 | -0.2845 | -0.0335 | -0.0100 |

90.0 kJ/mol higher:
| atom | x (nm) | y (nm) | z (nm) |
| --- | --- | --- | --- |
| N1 | 0.2397 | 0.3061 | 0.0683 |
| C2 | 0.1485 | 0.2650 | -0.0363 |
| C3 | 0.0450 | 0.1982 | -0.0295 |
| C4 | -0.0692 | 0.1287 | -0.0148 |
| C5 | -0.0711 | -0.0266 | -0.0140 |
| C6 | 0.0493 | -0.0953 | -0.0151 |
| C7 | 0.0421 | -0.2365 | -0.0113 |
| C8 | -0.0831 | -0.3041 | 0.0045 |
| C9 | -0.1976 | -0.2298 | 0.0021 |
| C10 | -0.1969 | -0.0931 | -0.0077 |
| H11 | 0.1872 | 0.3039 | 0.1609 |
| H12 | 0.2683 | 0.3986 | 0.0526 |
| H13 | 0.1953 | 0.2919 | -0.1404 |
| H14 | -0.1650 | 0.1732 | -0.0224 |
| H15 | 0.1479 | -0.0469 | -0.0118 |
| H16 | 0.1343 | -0.2968 | -0.0061 |
| H17 | -0.0809 | -0.4058 | 0.0055 |
| H18 | -0.2948 | -0.2722 | 0.0065 |
| H19 | -0.2856 | -0.0270 | -0.0066 |

# COCOC(=O)CON=O

342.9 kJ/mol higher:
| atom | x (nm) | y (nm) | z (nm) |
| --- | --- | --- | --- |
| C1 | 0.0837 | -0.1211 | 0.2035 |
| O2 | 0.0731 | 0.0338 | 0.2019 |
| C3 | 0.1249 | 0.0700 | 0.0855 |
| O4 | 0.0485 | 0.0423 | -0.0222 |
| C5 | -0.0382 | 0.1256 | -0.0559 |
| O6 | -0.0704 | 0.2460 | -0.0067 |
| C7 | -0.1392 | 0.0786 | -0.1692 |
| O8 | -0.0904 | -0.0325 | -0.2341 |
| N9 | -0.1191 | -0.1492 | -0.1741 |
| O10 | -0.0593 | -0.2490 | -0.2341 |
| H11 | 0.1748 | -0.1551 | 0.2000 |
| H12 | 0.0277 | -0.1329 | 0.2979 |
| H13 | 0.0131 | -0.1586 | 0.1466 |
| H14 | 0.2331 | 0.0137 | 0.0538 |
| H15 | 0.1368 | 0.1876 | 0.0952 |
| H16 | -0.2496 | 0.0516 | -0.1271 |
| H17 | -0.1571 | 0.1637 | -0.2436 |

Relaxed:
| atom | x (nm) | y (nm) | z (nm) |
| --- | --- | --- | --- |
| C1 | 0.0725 | -0.1145 | 0.2086 |
| O2 | 0.0732 | 0.0272 | 0.2002 |
| C3 | 0.1301 | 0.0738 | 0.0841 |
| O4 | 0.0497 | 0.0406 | -0.0306 |
| C5 | -0.0484 | 0.1273 | -0.0597 |
| O6 | -0.0677 | 0.2323 | -0.0050 |
| C7 | -0.1381 | 0.0772 | -0.1711 |
| O8 | -0.0846 | -0.0310 | -0.2451 |
| N9 | -0.1142 | -0.1532 | -0.1765 |
| O10 | -0.0644 | -0.2439 | -0.2305 |
| H11 | 0.1737 | -0.1541 | 0.1978 |
| H12 | 0.0340 | -0.1396 | 0.3069 |
| H13 | 0.0084 | -0.1582 | 0.1322 |
| H14 | 0.2260 | 0.0262 | 0.0634 |
| H15 | 0.1383 | 0.1817 | 0.0922 |
| H16 | -0.2335 | 0.0493 | -0.1261 |
| H17 | -0.1548 | 0.1586 | -0.2409 |